Bonds broken and formed, calculated (isolated molecules, 298.15 K, bond dissociation enthalpies in kJ/mol, from a machine-learned potential, ±3 kJ/mol)

CC(C)c1ccc2cccc(C#N)c2c1 + hydrogen chloride, Cl → CC(C)(Cl)c1ccc2cccc(C#N)c2c1 + hydrogen, [H][H]; broken C-H in CC(C)c1ccc2cccc(C#N)c2c1 359, Cl-H in hydrogen chloride, Cl 431; formed C-Cl in CC(C)(Cl)c1ccc2cccc(C#N)c2c1 300, H-H in hydrogen, [H][H] 435; ΔH 790 - 735 = 55 kJ/mol

CC(C)c1ccc2cccc(C(F)(F)F)c2c1 + chloromethane, CCl → Cc1ccc2cccc(C(F)(F)F)c2c1 + CC(C)Cl; broken C-C in CC(C)c1ccc2cccc(C(F)(F)F)c2c1 425, C-Cl in chloromethane, CCl 350; formed C-C in Cc1ccc2cccc(C(F)(F)F)c2c1 435, C-Cl in CC(C)Cl 357; ΔH 775 - 792 = -17 kJ/mol

CC(C)c1ccc2cccc(C=O)c2c1 + water, O → CC(C)c1ccc2cccc(O)c2c1 + formaldehyde, C=O; broken C-C in CC(C)c1ccc2cccc(C=O)c2c1 412, O-H in water, O 496; formed C-O in CC(C)c1ccc2cccc(O)c2c1 468, C-H in formaldehyde, C=O 368; ΔH 908 - 836 = 72 kJ/mol